Geometry of C=C[C@H]1CCSC[C@@H]1NC[C@H]1N[C@@H]1C(=O)Nc1ccccn1, C16H22N4OS, computed (isolated molecules, Å, at the energy minimum)

Rotational constants (GHz): 0.487, 0.106, 0.090

44
C=C[C@H]1CCSC[C@@H]1NC[C@H]1N[C@@H]1C(=O)Nc1ccccn1
C 2.017 -0.978 -0.944
C 2.449 -0.761 0.299
C 2.120 -1.619 1.486
C 3.419 -2.136 2.114
C 3.193 -3.043 3.312
S 2.344 -2.191 4.656
C 0.902 -1.683 3.705
C 1.255 -0.837 2.486
N 0.023 -0.438 1.820
C -0.673 0.678 2.443
C -1.755 1.142 1.516
N -2.121 2.550 1.566
C -1.391 2.057 0.397
C -2.169 1.890 -0.864
O -3.388 1.860 -0.863
N -1.389 1.753 -1.975
C -1.778 1.512 -3.297
C -3.110 1.441 -3.709
C -3.346 1.198 -5.052
C -2.276 1.039 -5.925
C -0.994 1.131 -5.404
N -0.737 1.362 -4.116
H 2.297 -0.328 -1.761
H 1.379 -1.821 -1.175
H 3.090 0.094 0.498
H 1.524 -2.473 1.144
H 3.976 -2.682 1.349
H 4.035 -1.286 2.420
H 2.612 -3.922 3.027
H 4.142 -3.386 3.722
H 0.274 -1.117 4.392
H 0.339 -2.560 3.381
H 1.833 0.036 2.832
H 0.242 -0.182 0.864
H -0.013 1.529 2.661
H -1.114 0.358 3.389
H -2.543 0.432 1.295
H -3.094 2.639 1.281
H -0.366 2.399 0.313
H -0.388 1.774 -1.858
H -3.905 1.570 -2.995
H -4.363 1.135 -5.413
H -2.426 0.850 -6.977
H -0.128 1.014 -6.042